Proton affinities, computed (gas phase, 298.15 K, machine-learned potential, ±0.5 kcal/mol)

**CSCC=NCC=O**

| ion formed | atom | proton affinity (kcal/mol) |
| --- | --- | --- |
| CSCC=[NH+]CC=O | N | 220.6 |
| C[SH+]CC=NCC=O | S | 201.9 |

**C=CCC(CBr)=NC**

| ion formed | atom | proton affinity (kcal/mol) |
| --- | --- | --- |
| C=CCC(CBr)=[NH+]C | N | 227.3 |

**NC1COC(O)C1**

| ion formed | atom | proton affinity (kcal/mol) |
| --- | --- | --- |
| [NH3+]C1COC(O)C1 | N | 222.8 |
| NC1C[OH+]C(O)C1 | O | 203.0 |